Bond strengths (computed, gas phase, 298.15 K, some bonds left out, ±0.5 kcal/mol)

**CC(=O)CC=CCF**

bond,radicals formed,bond dissociation enthalpy (kcal/mol)
C-C,methyl radical ([CH3]) + O=[C]CC=CCF,84.7
C-C,acetyl radical (C[C]=O) + [CH2]C=CCF,68.7
C-C,[CH2]C(C)=O + [CH]=CCF,95.6
C-C,[CH]=CCC(C)=O + [CH2]F,102.4
C-F,[CH2]C=CCC(C)=O + fluorine atom ([F]),97.5
C-H,[CH2]C(=O)CC=CCF + hydrogen atom ([H]),96.5
C-H,CC(=O)[CH]C=CCF + hydrogen atom ([H]),80.9
C-H,CC(=O)C[C]=CCF + hydrogen atom ([H]),109.0
C-H,CC(=O)CC=[C]CF + hydrogen atom ([H]),110.3
C-H,CC(=O)CC=C[CH]F + hydrogen atom ([H]),85.0

**CC(=O)CON=O**

bond,radicals formed,bond dissociation enthalpy (kcal/mol)
C-C,methyl radical ([CH3]) + O=[C]CON=O,85.7
C-C,acetyl radical (C[C]=O) + [CH2]ON=O,79.2
C-O,[CH2]C(C)=O + [O]N=O,51.9
N-O,CC(=O)C[O] + [N]=O,39.9
C-H,[CH2]C(=O)CON=O + hydrogen atom ([H]),96.0

**N#Cc1ccc(O)cc1**

bond,radicals formed,bond dissociation enthalpy (kcal/mol)
C-C,[C]#N + Oc1cc[c]cc1,135.3
C-O,N#Cc1cc[c]cc1 + hydroxyl radical ([OH]),112.5
C-H,N#Cc1[c]cc(O)cc1 + hydrogen atom ([H]),114.5
C-H,N#Cc1c[c]c(O)cc1 + hydrogen atom ([H]),114.0
O-H,N#Cc1ccc([O])cc1 + hydrogen atom ([H]),89.4

**C#CCC(C)(O)OC**

bond,radicals formed,bond dissociation enthalpy (kcal/mol)
C-C,[C]#C + [CH2]C(C)(O)OC,127.0
C-C,C#C[CH2] + CO[C](C)O,77.3
C-C,C#CC[C](O)OC + methyl radical ([CH3]),90.4
C-O,C#CC[C](C)OC + hydroxyl radical ([OH]),101.1
C-O,C#CC[C](C)O + methoxy radical (C[O]),89.4
C-O,C#CCC(C)([O])O + methyl radical ([CH3]),84.7
C-H,[C]#CCC(C)(O)OC + hydrogen atom ([H]),133.0
C-H,C#C[CH]C(C)(O)OC + hydrogen atom ([H]),91.0
C-H,C#CCC([CH2])(O)OC + hydrogen atom ([H]),103.2
O-H,C#CCC(C)([O])OC + hydrogen atom ([H]),107.9
C-H,C#CCC(C)(O)O[CH2] + hydrogen atom ([H]),96.2

**CC(=O)OC1OC1Br**

bond,radicals formed,bond dissociation enthalpy (kcal/mol)
C-C,methyl radical ([CH3]) + O=[C]OC1OC1Br,95.4
C-O,CC([O])=O + BrC1[CH]O1,95.7
C-Br,CC(=O)OC1[CH]O1 + bromine atom ([Br]),73.5
C-H,[CH2]C(=O)OC1OC1Br + hydrogen atom ([H]),98.6
C-H,CC(=O)O[C]1OC1Br + hydrogen atom ([H]),105.8
C-H,CC(=O)OC1O[C]1Br + hydrogen atom ([H]),102.0